## Reaction enthalpies from bond strengths, computed (isolated molecules, 298.15 K, bond dissociation enthalpies in kcal/mol, ±0.5 kcal/mol)

CC(=O)CCNC(=O)C(N)F + CCl (chloromethane) → C (methane) + CC(=O)CCNC(=O)C(N)(F)Cl; broken H-C in CC(=O)CCNC(=O)C(N)F 88.5, C-Cl in CCl (chloromethane) 83.6; formed H-C in C (methane) 104.7, C-Cl in CC(=O)CCNC(=O)C(N)(F)Cl 75.0; ΔH 172.1 - 179.7 = -7.6 kcal/mol

COCN=CCC=O + BrBr (bromine) → COCN=CCBr + O=CBr; broken C-C in COCN=CCC=O 71.2, Br-Br in BrBr (bromine) 46.0; formed C-Br in COCN=CCBr 59.1, C-Br in O=CBr 67.7; ΔH 117.2 - 126.8 = -9.6 kcal/mol